Molecules in contact, calculated (gas phase, best geometry found, against the relaxed molecules far apart, ±0.1 kcal/mol):

pair	energy gained on contact (kcal/mol)
C=C/C=C/Br with methylamine (CN)	4.2
Cl[C@@H]1C=COC1 with N-methylacetamide (CNC(C)=O)	6.0
CO[C@@H](C)F with acetaldehyde (CC=O)	3.9
OC/C=C/S with formaldehyde (C=O)	6.3